Reaction enthalpies from bond strengths (calculated, isolated molecules, 298.15 K, bond dissociation enthalpies in kcal/mol, from a machine-learned potential, ±0.6 kcal/mol):

C=C(C=CC(=O)OC)B(O)O + ClCl (chlorine) -> Cl (hydrogen chloride) + C=C(C=CC(=O)OCCl)B(O)O; broken H-C in C=C(C=CC(=O)OC)B(O)O 98.8, Cl-Cl in ClCl (chlorine) 57.8; formed H-Cl in Cl (hydrogen chloride) 103.0, C-Cl in C=C(C=CC(=O)OCCl)B(O)O 82.0; ΔH 156.6 - 185.0 = -28.4 kcal/mol

CC#CC(O)(O)Cc1ccc(F)cc1 + Br (hydrogen bromide) -> Fc1ccc(Br)cc1 + CC#CC(C)(O)O; broken C-C in CC#CC(O)(O)Cc1ccc(F)cc1 106.7, Br-H in Br (hydrogen bromide) 87.2; formed C-Br in Fc1ccc(Br)cc1 82.2, C-H in CC#CC(C)(O)O 103.7; ΔH 193.9 - 185.9 = 8.0 kcal/mol

C=CC(NC(=O)c1ccccc1)SC + CCl (chloromethane) -> C (methane) + C=CC(Cl)(NC(=O)c1ccccc1)SC; broken H-C in C=CC(NC(=O)c1ccccc1)SC 81.9, C-Cl in CCl (chloromethane) 83.6; formed H-C in C (methane) 104.7, C-Cl in C=CC(Cl)(NC(=O)c1ccccc1)SC 62.2; ΔH 165.5 - 166.9 = -1.4 kcal/mol

C=CCC(O)(Cl)C#N + O (water) -> N#CO + C=CCC(O)Cl; broken C-C in C=CCC(O)(Cl)C#N 108.8, O-H in O (water) 118.6; formed C-O in N#CO 117.6, C-H in C=CCC(O)Cl 96.5; ΔH 227.4 - 214.1 = 13.3 kcal/mol

C=C=CCc1ccccc1 + N (ammonia) -> NCc1ccccc1 (aminomethylbenzene) + C=C=C (allene); broken C-C in C=C=CCc1ccccc1 67.2, N-H in N (ammonia) 107.2; formed C-N in NCc1ccccc1 (aminomethylbenzene) 73.0, C-H in C=C=C (allene) 90.6; ΔH 174.4 - 163.6 = 10.8 kcal/mol